# Conformers, computed (isolated molecules, atoms numbered as in the SMILES, hydrogens last, machine-learned potential, ±0.1 kcal/mol)

## CC(=O)c1nc2ccc(C(=O)O)cc2[nH]1

| conformer | shape | relative energy (kcal/mol) |
| --- | --- | --- |
| 1 | C1-C2-C4-N5 0°; C8-C9-C10-O11 180°; C9-C10-O12-H21 -180° | 0.00 |
| 2 | C1-C2-C4-N5 0°; C8-C9-C10-O11 0°; C9-C10-O12-H21 180° | 0.05 |
| 3 | C1-C2-C4-N5 -2°; C8-C9-C10-O11 160°; C9-C10-O12-H21 -7° | 6.02 |
| 4 | C1-C2-C4-N5 -1°; C8-C9-C10-O11 -23°; C9-C10-O12-H21 -10° | 6.79 |
| 5 | C1-C2-C4-N5 180°; C8-C9-C10-O11 180°; C9-C10-O12-H21 -180° | 8.09 |

## CNC[C@@](C)(C(=O)O[C@@H]1C[C@@H]2NCCC[C@@H]2N1)c1noc(Cl)n1

| conformer | shape | relative energy (kcal/mol) |
| --- | --- | --- |
| 1 | C1-N2-C3-C4 170°; N2-C3-C4-C5 64°; C3-C4-C6-O7 -45°; C4-C6-O8-C9 173°; C6-O8-C9-C10 -88°; C10 on C11 equatorial; N17 on C16 axial | 0.00 |
| 2 | C1-N2-C3-C4 -171°; N2-C3-C4-C5 55°; C3-C4-C6-O7 -102°; C4-C6-O8-C9 174°; C6-O8-C9-C10 -71°; C10 on C11 axial; N17 on C16 equatorial; hydrogen bond N2-H···N19 2.29 Å | 1.13 |
| 3 | C1-N2-C3-C4 -169°; N2-C3-C4-C5 59°; C3-C4-C6-O7 98°; C4-C6-O8-C9 175°; C6-O8-C9-C10 -75°; C10 on C11 axial; N17 on C16 equatorial | 1.84 |
| 4 | C1-N2-C3-C4 -174°; N2-C3-C4-C5 162°; C3-C4-C6-O7 -139°; C4-C6-O8-C9 -179°; C6-O8-C9-C10 -171°; C10 on C11 axial; N17 on C16 equatorial | 2.15 |
| 5 | C1-N2-C3-C4 171°; N2-C3-C4-C5 67°; C3-C4-C6-O7 139°; C4-C6-O8-C9 -178°; C6-O8-C9-C10 -83°; C10 on C11 equatorial; N17 on C16 axial | 2.29 |

## CNC[C@@](C)(C(=O)O[C@@H]1C[C@@H]2NCCC[C@H]2N1)c1noc(Cl)n1

| conformer | shape | relative energy (kcal/mol) |
| --- | --- | --- |
| 1 | C1-N2-C3-C4 168°; N2-C3-C4-C5 -167°; C3-C4-C6-O7 119°; C4-C6-O8-C9 173°; C6-O8-C9-C10 -69°; C10 on C11 equatorial; N17 on C16 equatorial | 0.00 |
| 2 | C1-N2-C3-C4 170°; N2-C3-C4-C5 -172°; C3-C4-C6-O7 -73°; C4-C6-O8-C9 -180°; C6-O8-C9-C10 -170°; C10 on C11 equatorial; N17 on C16 equatorial | 0.81 |
| 3 | C1-N2-C3-C4 -171°; N2-C3-C4-C5 56°; C3-C4-C6-O7 -102°; C4-C6-O8-C9 176°; C6-O8-C9-C10 -74°; C10 on C11 equatorial; N17 on C16 equatorial; hydrogen bond N2-H···N19 2.29 Å | 1.05 |
| 4 | C1-N2-C3-C4 92°; N2-C3-C4-C5 57°; C3-C4-C6-O7 -27°; C4-C6-O8-C9 180°; C6-O8-C9-C10 -78°; C10 on C11 equatorial; N17 on C16 equatorial | 1.14 |
| 5 | C1-N2-C3-C4 -176°; N2-C3-C4-C5 172°; C3-C4-C6-O7 1°; C4-C6-O8-C9 -177°; C6-O8-C9-C10 -75°; C10 on C11 equatorial; N17 on C16 equatorial | 1.56 |

## CNC[C@@](C)(C(=O)O[C@@H]1C[C@H]2NCCC[C@H]2N1)c1noc(Cl)n1

| conformer | shape | relative energy (kcal/mol) |
| --- | --- | --- |
| 1 | C1-N2-C3-C4 -174°; N2-C3-C4-C5 171°; C3-C4-C6-O7 5°; C4-C6-O8-C9 -174°; C6-O8-C9-C10 -176°; hydrogen bond N2-H···O7 2.27 Å | 0.00 |
| 2 | C1-N2-C3-C4 173°; N2-C3-C4-C5 -56°; C3-C4-C6-O7 -9°; C4-C6-O8-C9 -175°; C6-O8-C9-C10 -176°; C10 on C11 axial; N17 on C16 equatorial; hydrogen bond N2-H···O7 2.21 Å | 1.20 |
| 3 | C1-N2-C3-C4 169°; N2-C3-C4-C5 -64°; C3-C4-C6-O7 -160°; C4-C6-O8-C9 169°; C6-O8-C9-C10 -75° | 3.29 |
| 4 | C1-N2-C3-C4 177°; N2-C3-C4-C5 -61°; C3-C4-C6-O7 68°; C4-C6-O8-C9 178°; C6-O8-C9-C10 -81°; C10 on C11 axial; N17 on C16 equatorial | 4.35 |
| 5 | C1-N2-C3-C4 78°; N2-C3-C4-C5 160°; C3-C4-C6-O7 -22°; C4-C6-O8-C9 178°; C6-O8-C9-C10 -84° | 5.34 |

## O=C1NC(=O)[C@@H](c2ccncc2)[C@@H]1CO

| conformer | shape | relative energy (kcal/mol) |
| --- | --- | --- |
| 1 | C4-C6-C7-C8 36°; C6-C13-C14-O15 -60°; C13-C14-O15-H25 -80° | 0.00 |
| 2 | C4-C6-C7-C8 -144°; C6-C13-C14-O15 -52°; C13-C14-O15-H25 -155° | 0.82 |
| 3 | C4-C6-C7-C8 -3°; C6-C13-C14-O15 64°; C13-C14-O15-H25 179° | 1.73 |
| 4 | C4-C6-C7-C8 128°; C6-C13-C14-O15 150°; C13-C14-O15-H25 161° | 4.99 |

## O=C1NC(=O)[C@@H](c2ccncc2)[C@H]1CO

| conformer | shape | relative energy (kcal/mol) |
| --- | --- | --- |
| 1 | C4-C6-C7-C8 42°; C6-C13-C14-O15 -172°; C13-C14-O15-H25 -57°; hydrogen bond O15-H···O1 2.13 Å | 0.00 |
| 2 | C4-C6-C7-C8 -152°; C6-C13-C14-O15 -175°; C13-C14-O15-H25 -51°; hydrogen bond O15-H···O1 2.11 Å | 0.18 |
| 3 | C4-C6-C7-C8 -158°; C6-C13-C14-O15 59°; C13-C14-O15-H25 -175° | 0.37 |
| 4 | C4-C6-C7-C8 -143°; C6-C13-C14-O15 -68°; C13-C14-O15-H25 177° | 1.11 |